# Electron affinities of radicals, computed (gas phase, 298.15 K, ±2 kJ/mol)

radical                                anion                                   electron affinity (kJ/mol)
CCC1CCCC(CO)[N]1                       CCC1CCCC(CO)[N-]1                       139.4
[CH2]C(=O)N1CCOC(c2ccccc2)C1           [CH2-]C(=O)N1CCOC(c2ccccc2)C1           180.2
CCC1CCCC(C[O])N1                       CCC1CCCC(C[O-])N1                       202.1
NN(c1cnncc1C=NC1CCCCC1)C(F)(F)B([O])O  NN(c1cnncc1C=NC1CCCCC1)C(F)(F)B([O-])O  413.8